## Geometry, computed (isolated molecules, Å, at the energy minimum)

40
C11H19BClFN2O5
H 2.9162 -1.1995 -0.1467
O -0.7856 -1.7533 -0.9431
H 1.8230 -0.7156 -1.4196
H 2.5454 3.0016 -0.8309
H -2.6898 1.1878 0.2088
H 3.6589 0.8136 -1.4573
H 1.4942 0.0114 1.5260
F 1.2777 2.4126 1.3340
C 2.2196 -0.4194 -0.4433
O 1.2485 -2.8584 0.5390
H -2.4716 -1.3172 -2.8977
H -2.5081 -3.6664 3.4605
C -2.2188 0.5724 0.9802
O -0.7043 -4.1482 1.8126
N -0.5321 0.4988 -1.1102
O -0.5864 -1.8777 1.7667
C -1.1020 -3.0513 2.1526
H -1.8026 0.2805 -3.3006
H -0.9790 3.2721 0.3354
C 0.8150 2.1230 0.0568
C -1.5670 -0.7167 -2.9353
H 1.6361 1.9407 -1.9011
C 2.9617 0.8911 -0.6264
C -0.9353 -0.7129 -1.5684
C 2.0129 2.0519 -0.8805
C 0.0767 0.7598 0.1811
Cl 4.0163 1.2134 0.7957
H -2.3127 -0.4802 0.7158
N -2.1698 -2.8614 2.9692
C 1.0787 -0.3366 0.5738
H -0.4321 3.2221 -1.3593
H -0.8112 1.2932 -1.6562
O -0.8782 0.9493 1.2158
H -0.8768 -1.1952 -3.6278
H -2.3001 -1.9545 3.3748
B 0.4910 -1.7833 0.8489
H 0.8043 -3.6639 0.8446
H -2.7353 0.7490 1.9201
H 0.4328 4.2008 -0.1901
C -0.1102 3.2666 -0.3181
SMILES: CO[C@]1(NC(C)=O)[C@@H](B(O)OC(N)=O)C[C@H](Cl)C[C@]1(C)F

20
C6H11NO2
C -1.0422 -0.3922 -2.6782
H -1.4827 1.9488 2.2687
H 2.8045 -0.3009 0.0812
H 2.6116 0.5561 1.6900
C 0.7350 0.2698 0.6009
N 0.3157 0.2039 -0.7589
H -1.9187 0.2480 -2.7680
C 1.0677 -1.0049 1.2971
H 0.8063 -1.0562 2.3425
C -0.7237 -0.5639 -1.2120
H 0.7272 0.8622 -1.3970
C -1.1926 1.1385 1.6069
H -0.2251 0.0509 -3.2432
H -1.2923 -1.3636 -3.0938
O 0.1939 1.3088 1.3472
H -1.7758 1.1932 0.6869
H 0.9658 -1.9222 0.7409
C 2.1623 -0.0314 0.9053
H -1.3847 0.1760 2.0824
O -1.3521 -1.3209 -0.4990
SMILES: COC1(NC(C)=O)CC1

29
C9H16FNO2
H -0.0728 0.7431 -3.1961
H -2.0474 0.7714 -1.4839
H -0.3914 1.0502 1.5860
H 0.4147 -1.8860 -0.5959
O 1.5571 -1.3926 1.3238
C -0.0106 -1.0009 -1.0547
C 1.0988 -0.1933 -1.6951
H 1.4064 1.6151 -2.8008
C -1.3259 1.0924 -0.7321
H -2.7229 -2.4045 1.4049
O -1.9690 -0.8420 0.3902
H -0.6319 2.7708 -1.8842
H -0.7174 -1.2992 -1.8315
H -1.0719 -1.9712 1.8925
H 0.4665 2.2820 -0.6103
H 0.8103 0.9277 3.4507
C 1.0482 -0.3566 1.7082
H 1.8605 0.0547 -0.9537
H -1.3501 -2.8321 0.3668
H 2.0854 -0.3078 3.5601
C -0.8049 -0.1683 -0.0477
C -0.2094 1.9023 -1.3800
C 0.5768 1.0525 -2.3738
H 2.3219 1.1247 2.5580
C -1.7510 -2.0794 1.0459
F 1.7218 -0.9971 -2.6483
N -0.0051 0.2620 1.0943
H -1.8744 1.6847 0.0037
C 1.5875 0.3975 2.9032
SMILES: CO[C@]1(NC(C)=O)CCC[C@H](F)C1